# Calculated conformers of CNC(=O)[C@H]1C[C@](CCO)(C(N)=O)[C@@H](C(=O)OC)[C@@H]1Br (gas phase, atoms numbered as in the SMILES, hydrogens last, ±0.1 kcal/mol)

{"conformer": "1", "shape": "C1-N2-C3-O4 -5°; N2-C3-C5-C6 125°; C6-C7-C8-C9 -63°; C7-C8-C9-O10 178°; C8-C9-O10-H32 -180°; hydrogen bond N12-H···O16 2.03 Å", "delta_e_kcal_per_mol": 0.00}
{"conformer": "2", "shape": "C1-N2-C3-O4 -1°; N2-C3-C5-C6 116°; C6-C7-C8-C9 -69°; C7-C8-C9-O10 69°; C8-C9-O10-H32 -169°; hydrogen bond N12-H···O16 2.05 Å", "delta_e_kcal_per_mol": 1.19}
{"conformer": "3", "shape": "C1-N2-C3-O4 -6°; N2-C3-C5-C6 154°; C6-C7-C8-C9 77°; C7-C8-C9-O10 -33°; C8-C9-O10-H32 -56°; hydrogen bond O10-H···O4 2.10 Å; hydrogen bond N12-H···O16 1.92 Å", "delta_e_kcal_per_mol": 2.49}
{"conformer": "4", "shape": "C1-N2-C3-O4 -3°; N2-C3-C5-C6 -74°; C6-C7-C8-C9 -180°; C7-C8-C9-O10 82°; C8-C9-O10-H32 -81°; hydrogen bond N2-H···O16 2.03 Å; hydrogen bond O10-H···O13 1.99 Å", "delta_e_kcal_per_mol": 3.19}
{"conformer": "5", "shape": "C1-N2-C3-O4 0°; N2-C3-C5-C6 -169°; C6-C7-C8-C9 -77°; C7-C8-C9-O10 55°; C8-C9-O10-H32 163°; hydrogen bond N12-H···O10 2.18 Å", "delta_e_kcal_per_mol": 3.98}